# Computed vibrations (gas phase, harmonic)

## O=C1NC(=O)[C@H](c2cccs2)[C@@H]1F, C8H6FNO2S

Vibrational wavenumbers, cm⁻¹: 4, 45, 83, 132, 143, 239, 258, 275, 328, 421, 491, 530, 570, 618, 629, 640, 668, 711, 738, 756, 764, 835, 857, 864, 883, 920, 942, 989, 1065, 1097, 1124, 1151, 1193, 1248, 1277, 1291, 1341, 1367, 1377, 1380, 1397, 1480, 1585, 1818, 1859, 3034, 3133, 3218, 3231, 3258, 3622
Zero-point energy: 346 kJ/mol
Entropy at 298.15 K (vibrations below 60 cm^-1 counted as 60): 437.8 J/(mol K)
Rotational constants (GHz): 1.483, 0.477, 0.426

## C=CCC(CC=O)CC=O, C8H12O2

Vibrational wavenumbers, cm⁻¹: 40, 73, 87, 108, 128, 155, 188, 194, 237, 324, 384, 411, 441, 627, 682, 708, 718, 773, 834, 912, 923, 939, 952, 989, 1014, 1022, 1030, 1104, 1140, 1157, 1235, 1248, 1266, 1306, 1317, 1340, 1381, 1396, 1408, 1422, 1427, 1447, 1457, 1459, 1498, 1692, 1778, 1779, 2919, 2926, 3013, 3016, 3039, 3049, 3060, 3074, 3101, 3134, 3143, 3233
Zero-point energy: 484 kJ/mol
Entropy at 298.15 K (vibrations below 60 cm^-1 counted as 60): 440.8 J/(mol K)
Rotational constants (GHz): 1.577, 0.984, 0.698

## O=[N+]([O-])[C@H]1C[C@@H](C2CC2)CO1, C7H11NO3

Vibrational wavenumbers, cm⁻¹: 36, 42, 69, 161, 177, 228, 298, 325, 372, 441, 448, 582, 700, 714, 754, 786, 835, 864, 867, 917, 932, 948, 980, 999, 1016, 1053, 1079, 1089, 1121, 1139, 1183, 1193, 1204, 1225, 1228, 1266, 1295, 1306, 1335, 1340, 1354, 1395, 1408, 1450, 1475, 1496, 1520, 1526, 1623, 3041, 3055, 3076, 3138, 3141, 3144, 3147, 3151, 3152, 3231, 3244
Zero-point energy: 480 kJ/mol
Entropy at 298.15 K (vibrations below 60 cm^-1 counted as 60): 418.8 J/(mol K)
Rotational constants (GHz): 2.587, 0.610, 0.572